# Electron affinities of radicals, calculated (isolated molecules, 298.15 K, machine-learned potential, ±2 kJ/mol)

radical: anion, electron affinity (kJ/mol)
C=CC[N]C(=O)c1cccc(N)c1: C=CC[N-]C(=O)c1cccc(N)c1, 286.2
C=CCNC(=O)c1cccc([NH])c1: C=CCNC(=O)c1cccc([NH-])c1, 188.9